# Enthalpies of isomers, computed (gas phase, 298.15 K)

## C10H11ClO2 (±2 kJ/mol)

{"isomer": "O=C(CCc1ccccc1)OCCl", "relative_enthalpy_kj_per_mol": 0.0}
{"isomer": "COc1ccc(CC(=O)CCl)cc1", "relative_enthalpy_kj_per_mol": 78.2}
{"isomer": "COCC(=O)Cc1ccc(Cl)cc1", "relative_enthalpy_kj_per_mol": 89.6}
{"isomer": "C=C[C@@H](CCl)O/C=C\\c1ccco1", "relative_enthalpy_kj_per_mol": 230.4}

## C8H18BBrO3SSi (±1 kJ/mol)

{"isomer": "C[Si@@](CO)(CB(O)O)[C@@H]1CCCS[C@@H]1Br", "relative_enthalpy_kj_per_mol": 0.0}
{"isomer": "C[Si@@](CO)(CB(O)O)[C@H]1CCCS[C@H]1Br", "relative_enthalpy_kj_per_mol": 16.2}
{"isomer": "C[Si@@](CO)(CB(O)O)[C@@H]1CCCS[C@H]1Br", "relative_enthalpy_kj_per_mol": 22.6}
{"isomer": "C[Si@@](CO)(CB(O)O)[C@H]1CCCS[C@@H]1Br", "relative_enthalpy_kj_per_mol": 23.2}

## C7H7FO2 (±0.8 kJ/mol)

{"isomer": "CC#C/C(O)=C/C(=O)CF", "relative_enthalpy_kj_per_mol": 0.0}
{"isomer": "CC#C/C(O)=C\\C(=O)CF", "relative_enthalpy_kj_per_mol": 38.7}

## C17H30N4O2 (±1.4 kJ/mol)

{"isomer": "CC(C)(C)[C@@H]1CN(C(N)=O)C[C@@H]1NC(=O)[C@@H]1NCC[C@H]2CC[C@H]21", "relative_enthalpy_kj_per_mol": 0.0}
{"isomer": "CC(C)(C)[C@@H]1CN(C(N)=O)C[C@@H]1NC(=O)[C@@H]1NCC[C@@H]2CC[C@@H]21", "relative_enthalpy_kj_per_mol": 6.1}
{"isomer": "CC(C)(C)[C@@H]1CN(C(N)=O)C[C@@H]1NC(=O)[C@@H]1NCC[C@@H]2CC[C@H]21", "relative_enthalpy_kj_per_mol": 30.3}
{"isomer": "CC(C)(C)[C@@H]1CN(C(N)=O)C[C@@H]1NC(=O)[C@H]1NCC[C@H]2CC[C@@H]21", "relative_enthalpy_kj_per_mol": 31.0}